Conformers (calculated, gas phase, atoms numbered as in the SMILES, hydrogens last, machine-learned potential, ±0.004 eV):

CS(=O)(=O)c1cc2nnsc2c(NC(=O)c2noc(Cl)n2)c1S

conformer: shape | ΔE (eV)
1: C1-S2-C5-C6 -109°; C11-C12-N13-C14 42°; C12-N13-C14-O15 -1°; N13-C14-C16-N17 177°; C12-C22-S23-H29 -151° | 0.000
2: C1-S2-C5-C6 -107°; C11-C12-N13-C14 -45°; C12-N13-C14-O15 3°; N13-C14-C16-N17 -178°; C12-C22-S23-H29 -163° | 0.065
3: C1-S2-C5-C6 -113°; C11-C12-N13-C14 121°; C12-N13-C14-O15 4°; N13-C14-C16-N17 -175°; C12-C22-S23-H29 -149° | 0.084
4: C1-S2-C5-C6 -107°; C11-C12-N13-C14 -46°; C12-N13-C14-O15 2°; N13-C14-C16-N17 2°; C12-C22-S23-H29 -162° | 0.094

CS(=O)(=O)c1cc2cccc(CN)c2[nH]1

1: C1-S2-C5-C6 -89°; C10-C11-C12-N13 -139°; C11-C12-N13-H25 -177°; hydrogen bond N15-H···N13 2.27 Å | 0.000
2: C1-S2-C5-C6 -85°; C10-C11-C12-N13 141°; C11-C12-N13-H25 -66° | 0.023
3: C1-S2-C5-C6 -84°; C10-C11-C12-N13 -100°; C11-C12-N13-H25 58° | 0.166
4: C1-S2-C5-C6 -84°; C10-C11-C12-N13 97°; C11-C12-N13-H25 171° | 0.210

CC(=O)Cc1ccc(CCO)cc1

1: C1-C2-C4-C5 -64°; C2-C4-C5-C6 -66°; C7-C8-C9-C10 -82°; C8-C9-C10-O11 -62°; C9-C10-O11-H25 59° | 0.000
2: C1-C2-C4-C5 -66°; C2-C4-C5-C6 -67°; C7-C8-C9-C10 83°; C8-C9-C10-O11 62°; C9-C10-O11-H25 -59° | 0.001
3: C1-C2-C4-C5 178°; C2-C4-C5-C6 87°; C7-C8-C9-C10 -82°; C8-C9-C10-O11 -62°; C9-C10-O11-H25 61° | 0.034
4: C1-C2-C4-C5 65°; C2-C4-C5-C6 65°; C7-C8-C9-C10 -92°; C8-C9-C10-O11 -180°; C9-C10-O11-H25 179° | 0.049
5: C1-C2-C4-C5 -59°; C2-C4-C5-C6 111°; C7-C8-C9-C10 89°; C8-C9-C10-O11 -179°; C9-C10-O11-H25 -179° | 0.049

CSC[C@H](N)CC=O

1: C1-S2-C3-C4 -68°; S2-C3-C4-N5 -61°; C3-C4-N5-H15 168°; C3-C4-C6-C7 -175°; C4-C6-C7-O8 3° | 0.000
2: C1-S2-C3-C4 -73°; S2-C3-C4-N5 -61°; C3-C4-N5-H15 58°; C3-C4-C6-C7 66°; C4-C6-C7-O8 1° | 0.060
3: C1-S2-C3-C4 68°; S2-C3-C4-N5 -177°; C3-C4-N5-H15 61°; C3-C4-C6-C7 66°; C4-C6-C7-O8 1° | 0.062
4: C1-S2-C3-C4 97°; S2-C3-C4-N5 62°; C3-C4-N5-H15 -56°; C3-C4-C6-C7 -64°; C4-C6-C7-O8 -2° | 0.082
5: C1-S2-C3-C4 180°; S2-C3-C4-N5 -179°; C3-C4-N5-H15 -57°; C3-C4-C6-C7 62°; C4-C6-C7-O8 7° | 0.084

CC(C)OCC[C@]1(N)CCc2nc(C(=O)O)cc(F)c21

1: C1-C2-O4-C5 -83°; C2-O4-C5-C6 -86°; O4-C5-C6-C7 -61°; C5-C6-C7-N8 75°; C6-C7-N8-H32 -60°; hydrogen bond N8-H···O4 2.15 Å; hydrogen bond O16-H···N12 1.98 Å | 0.000
2: C1-C2-O4-C5 -159°; C2-O4-C5-C6 180°; O4-C5-C6-C7 56°; C5-C6-C7-N8 41°; C6-C7-N8-H32 172°; hydrogen bond O16-H···N12 1.98 Å | 0.006
3: C1-C2-O4-C5 -75°; C2-O4-C5-C6 -173°; O4-C5-C6-C7 55°; C5-C6-C7-N8 179°; C6-C7-N8-H32 -64°; hydrogen bond O16-H···N12 1.97 Å | 0.009
4: C1-C2-O4-C5 -76°; C2-O4-C5-C6 -176°; O4-C5-C6-C7 64°; C5-C6-C7-N8 170°; C6-C7-N8-H32 175° | 0.057
5: C1-C2-O4-C5 -164°; C2-O4-C5-C6 175°; O4-C5-C6-C7 68°; C5-C6-C7-N8 175°; C6-C7-N8-H32 175° | 0.060